# Geometry, computed (gas phase, Å, at the energy minimum)

## CNc1nc(C)c(N[C@@H]2CCCCO2)n1[C@H](N)/C=N/O, C12H22N6O2

Rotational constants (GHz): 0.482, 0.236, 0.202

42
CNc1nc(C)c(N[C@@H]2CCCCO2)n1[C@H](N)/C=N/O C12H22N6O2
C -1.0118 -0.2439 1.4632
N 0.0231 -0.8084 0.6717
C 2.4013 1.0955 -1.1607
H 4.4531 0.2199 -2.6683
O -1.9319 0.4902 0.6370
C 0.2822 0.3655 -2.2421
H -0.8121 -1.1153 -3.4745
H -0.2653 -1.5436 0.0456
H 3.5063 2.3978 -2.1036
C -2.9074 -0.7216 3.0335
N -0.9137 1.1523 -2.0676
C -1.7639 -1.3225 2.2221
H -1.0622 -1.8545 2.8640
H -0.6642 2.1309 -2.0178
H 2.9249 -0.1278 -3.4835
H -3.4879 -1.5096 3.5128
C 3.6050 0.6701 -3.1898
C -0.1066 -1.0265 -2.6536
H -3.5213 1.7304 0.6896
C 2.1514 0.4710 0.8707
H 1.8705 -0.5058 2.7354
H 2.2982 1.2038 2.8808
N 0.3788 -2.0528 -2.0834
H -2.1552 -2.0355 1.4907
H 3.5296 0.0322 2.4279
C 1.0694 -0.0149 0.1942
N 1.2284 0.3981 -1.1325
N 2.9785 1.1711 0.0105
H -2.4622 1.8382 2.1062
O -0.1160 -3.2256 -2.6721
H -2.4903 -0.1028 3.8334
C -2.9368 1.1467 1.3981
H -1.3775 0.9090 -1.1976
H 3.9563 1.1672 -4.0909
H -4.5459 0.6676 2.7342
C -3.7930 0.1424 2.1445
H -4.3159 -0.4819 1.4171
N 2.8852 1.6420 -2.3576
H 0.8332 0.8032 -3.0757
C 2.4788 0.2916 2.3101
H -0.5569 0.4681 2.1621
H 0.3441 -3.9121 -2.1840

## CNc1nc(C)c(N[C@@H]2CCCCO2)n1[C@H](N)/C=N\O, C12H22N6O2

Rotational constants (GHz): 0.530, 0.241, 0.200

42
CNc1nc(C)c(N[C@@H]2CCCCO2)n1[C@H](N)/C=N\O C12H22N6O2
N -1.0603 -0.7275 3.1252
H 2.8985 1.1179 -0.5941
C -0.7038 2.2660 1.4050
H -0.7254 4.7202 2.5447
H 2.2103 2.5890 -1.2731
C -1.5804 -0.0359 1.9654
C -1.6140 4.4020 1.9960
C 1.6442 -2.6861 -3.1471
C 1.1105 1.7809 0.3592
H -2.0687 2.5786 2.8455
H 2.1490 -0.6328 -3.6401
N 0.8870 -0.7670 0.5157
O 1.6449 -0.7492 -1.6940
H -0.3207 -3.2731 -2.5083
H -1.7401 -2.1001 1.1138
H 0.4251 -0.9181 -3.3485
N -1.7703 2.9549 1.9600
N 0.3287 2.8278 0.8251
C 2.3926 2.0468 -0.3454
H -1.5253 4.7724 0.9792
H -2.5030 4.8283 2.4539
H -0.8029 -0.0630 3.8429
C 0.5319 0.5893 0.6810
H -2.4533 0.5488 2.2545
H 0.1258 -3.2661 -0.0956
C 0.7004 -1.3251 -0.7981
H -0.3074 -1.0578 -1.1355
H 2.6843 -2.9176 -2.9080
H 1.4606 -3.0032 -4.1749
H -0.2158 -1.2190 2.8560
H 3.0433 2.6632 0.2747
O -3.1727 0.4897 -0.0936
C 0.7137 -3.4076 -2.1795
H -3.7637 0.5063 -0.8494
H 1.8345 -0.9414 0.8250
H 0.9094 -4.4799 -2.1769
C 1.4402 -1.1871 -3.0286
N -2.8219 -0.8629 -0.0128
N -0.6568 0.9069 1.3531
H 1.8565 -3.0611 -0.3757
C 0.8628 -2.8343 -0.7730
C -2.0474 -1.0729 0.9765

## CNc1nc(/C=C/Oc2nnoc2NC(=O)c2nn[nH]n2)no1, C9H8N10O4

Rotational constants (GHz): 0.535, 0.091, 0.080

31
CNc1nc(/C=C/Oc2nnoc2NC(=O)c2nn[nH]n2)no1 C9H8N10O4
H 1.7089 6.5875 -0.5649
N -1.0588 3.9945 -0.7319
H -1.6888 1.4525 -0.4377
H 3.7177 4.8776 -0.7326
N -3.8386 -5.7573 -1.3136
C 0.9382 4.7739 -0.2556
N -3.7288 -4.6823 -0.5607
N 1.0325 3.5027 0.0061
N 1.8811 5.7189 -0.0919
N 2.2662 -2.1700 2.0259
O 1.5537 -3.2790 1.5107
O -2.2616 -2.6665 0.9242
C 3.2544 5.3186 0.1504
H 3.2697 4.5855 0.9508
C 0.5876 -1.4258 0.8972
H 3.8201 6.1923 0.4590
H -4.7286 -6.1343 -1.5956
O -0.2573 5.1671 -0.7046
C -2.4106 -4.5872 -0.4672
H 0.0345 -4.4628 -0.2909
N -0.3336 -3.6566 0.1913
C 0.5299 -2.7800 0.8082
H 1.1957 0.9652 0.5495
C 0.1756 0.7634 0.2594
N -2.6971 -6.3143 -1.6768
C -1.7005 -3.5266 0.2965
C -0.2394 3.0717 -0.3021
N -1.7688 -5.5709 -1.1395
C -0.6705 1.6951 -0.1747
N 1.6680 -1.1150 1.6667
O -0.2508 -0.5377 0.3443

## CNc1nc(/C=C\c2ccccc2)c2n[nH]nc2n1, C13H12N6

Rotational constants (GHz): 0.761, 0.252, 0.227

31
CNc1nc(/C=C\c2ccccc2)c2n[nH]nc2n1 C13H12N6
C -1.1291 -3.9964 -0.0053
H 2.0726 0.7822 2.3634
C -0.8095 -1.7774 0.8780
N 1.2908 -0.6634 -1.3510
N 0.3009 0.6698 -2.9129
C -1.3248 4.9289 -0.6992
H -2.6042 -2.4374 -0.0859
C 1.3513 -1.1423 1.9718
C 0.9381 -3.4165 1.0851
H -1.1934 -0.7860 1.0777
H -1.7504 -4.7230 -0.5095
N 0.3443 2.0842 0.8535
H -1.7037 5.7770 -0.1362
C 0.8471 0.9008 0.5957
C 0.8154 0.4427 -0.7495
H -0.5846 5.2755 -1.4209
C -1.6069 -2.7107 0.2289
H 1.9291 -3.6914 1.4221
H 1.9374 -1.5320 2.7966
C 0.1444 -4.3489 0.4300
H 0.5164 -5.3498 0.2634
C 0.4814 -2.1135 1.2942
C -0.2361 2.8037 -0.1763
H 1.1640 -1.1262 -3.3123
N 0.9457 -0.4502 -2.6011
C 0.2113 1.2717 -1.7135
N -0.3403 2.4746 -1.4505
H -2.1420 4.4725 -1.2539
H -0.5814 4.2327 1.1829
N -0.7559 3.9821 0.2288
C 1.4723 0.1670 1.7060

## CNc1nc(/C=N/O)c(NC(C)=O)c(C(F)(F)S(C)(=O)=O)n1, C10H13F2N5O4S

Rotational constants (GHz): 0.317, 0.237, 0.163

35
CNc1nc(/C=N/O)c(NC(C)=O)c(C(F)(F)S(C)(=O)=O)n1 C10H13F2N5O4S
C 1.7467 -0.7753 0.0206
H -0.7982 -2.7477 -3.7536
O -1.8466 1.4472 -2.4384
C 0.7247 2.0428 3.4064
N 3.3498 0.5855 1.2188
C -0.5748 -0.5306 -0.3420
F -2.2040 0.3720 1.1479
C -0.5026 -3.5505 -3.0782
C 0.5540 -0.0849 0.3342
H 1.5453 -3.5386 -2.4679
H -3.8541 3.1399 -1.2477
C 0.5975 -2.1271 -1.4187
H 4.7921 1.4223 2.0368
N -0.5747 -1.5168 -1.2343
S -2.0531 1.7234 -1.0551
N 0.5162 0.9751 1.2525
H 1.7064 2.5148 3.3716
H -0.2307 -4.4271 -3.6584
H -3.9077 2.2348 0.2939
O -1.2087 2.6552 -0.3624
H -4.3749 1.4274 -1.2456
O 4.7119 0.6286 1.5028
N 1.7605 -1.7931 -0.8300
F -2.9198 -0.6532 -0.6206
C -3.7346 2.1669 -0.7760
O 1.0682 -0.3020 3.0399
C 0.7793 0.7845 2.5822
H -1.3548 -3.7917 -2.4474
C 3.0873 -0.4584 0.5325
C -1.9312 0.1187 -0.1491
H -0.0094 2.7515 3.0268
H 0.4971 1.7820 4.4345
N 0.6334 -3.1735 -2.2680
H 0.1401 1.8552 0.9380
H 3.8694 -1.1574 0.2539

## CNc1nc(/C=N/c2cccc(S(C)(=O)=O)c2)cs1, C12H13N3O2S2

Rotational constants (GHz): 0.646, 0.117, 0.105

32
CNc1nc(/C=N/c2cccc(S(C)(=O)=O)c2)cs1 C12H13N3O2S2
C 1.2591 -0.5388 -1.0947
H 3.1283 -1.9078 2.6508
H 4.0354 -3.2502 1.8780
N 0.6988 0.7460 -1.2046
S 1.7036 -3.4757 1.6159
H 3.1614 -3.5240 3.4139
C 2.4378 -3.0807 -0.9831
H 0.6742 -0.9081 0.9528
H -4.1446 4.9531 0.2661
C 1.1822 -1.2905 0.0782
C 2.5204 -2.3177 -2.1440
H 3.0300 -2.7120 -3.0113
H 2.8635 -4.0717 -0.9244
C 1.9535 -1.0517 -2.1935
N -4.0590 3.9803 0.0330
C -0.4730 0.9267 -0.7282
N -2.3961 2.3414 -0.2416
H 0.4277 3.5194 -1.6320
O 0.5793 -3.0108 2.3742
H -4.3937 2.7345 1.7162
H -1.0652 0.1182 -0.2929
S -1.6667 4.6836 -1.0423
H -5.8199 3.5500 1.0304
H 2.0227 -0.4463 -3.0860
C 1.7762 -2.5471 0.1163
C -4.8816 3.0565 0.7952
C 3.1679 -2.9785 2.4725
C -2.8111 3.5696 -0.3343
H -5.0843 2.1748 0.1940
O 1.8420 -4.8640 1.2881
C -0.5545 3.3862 -1.2145
C -1.1141 2.2354 -0.7482